Distorted molecules, computed positions (Å) and forces (eV/Å, ±0.009). Atoms in the order of the SMILES, hydrogens last

## C=CCC(=S)[Si](C)(C)C

Energy above the relaxed shape: 0.64 eV

23
positions, forces
C 1.29 -0.68 2.68 -0.94 -2.71 -1.65
C 1.13 -1.58 1.61 4.70 9.59 0.63
C 1.73 -1.11 0.24 -0.74 -1.11 0.45
C 0.58 -1.06 -0.74 0.12 0.00 -0.02
S 0.28 -2.33 -1.72 -0.05 -0.03 -0.04
Si -0.61 0.42 -0.78 -0.01 -0.01 0.00
C -1.02 0.81 -2.55 -0.02 -0.01 -0.01
C 0.21 1.89 0.03 -0.01 0.00 0.01
C -2.13 -0.08 0.17 0.00 0.00 0.00
H 0.88 -0.99 3.63 0.03 0.15 0.20
H 1.79 0.27 2.63 -0.01 -0.19 -0.32
H 0.68 -2.42 1.67 -3.01 -5.64 0.44
H 2.23 -0.14 0.29 -0.14 -0.10 0.41
H 2.44 -1.87 -0.08 0.04 0.04 -0.11
H -0.12 1.09 -3.11 0.00 0.00 0.00
H -1.73 1.64 -2.60 0.01 -0.01 0.00
H -1.46 -0.06 -3.04 0.01 0.02 0.01
H 0.44 1.70 1.08 0.00 0.00 -0.01
H -0.46 2.76 -0.01 0.00 0.00 0.00
H 1.13 2.17 -0.48 0.01 0.00 -0.01
H -2.59 -0.96 -0.28 0.00 0.00 0.00
H -1.89 -0.31 1.21 0.00 0.00 0.00
H -2.87 0.72 0.16 -0.01 0.01 0.00

## CC(C)(C)C/C=C/[SiH3]

Energy above the relaxed shape: 1.22 eV

24
positions, forces
C 1.22 0.49 -1.25 0.00 -0.01 0.01
C -0.30 0.34 -1.24 0.12 0.12 0.10
C -0.95 1.67 -0.88 0.00 0.03 0.06
C -0.77 -0.09 -2.63 0.00 -0.07 0.02
C -0.71 -0.76 -0.23 0.20 -1.57 -2.36
C -0.23 -0.65 1.09 -5.92 8.26 1.92
C 0.56 -1.19 1.89 3.88 -3.63 2.08
Si 1.00 -0.78 3.64 -0.14 0.13 -0.07
H 1.70 -0.45 -1.50 0.00 0.00 -0.01
H 1.59 0.82 -0.27 0.00 0.01 -0.01
H 1.52 1.23 -1.99 0.00 0.00 0.01
H -2.04 1.58 -0.85 0.00 0.00 0.01
H -0.70 2.43 -1.63 0.00 -0.01 -0.02
H -0.61 2.04 0.09 -0.02 -0.02 -0.01
H -1.86 -0.22 -2.65 -0.01 0.00 0.00
H -0.32 -1.04 -2.91 -0.01 0.02 0.00
H -0.50 0.65 -3.37 0.00 0.01 0.03
H -0.27 -1.71 -0.55 -0.16 -0.28 -0.85
H -1.80 -0.87 -0.29 0.10 0.03 0.29
H -0.82 0.37 1.66 1.38 -2.44 -1.49
H 1.03 -2.04 1.40 0.60 -0.53 0.42
H 2.44 -0.45 3.77 -0.01 -0.02 -0.05
H 0.20 0.39 4.06 0.00 -0.01 -0.01
H 0.72 -1.91 4.55 -0.01 -0.02 -0.06